# Computed bond strengths of CCN1CCOC(C(=O)O)C1 (gas phase, 298.15 K, some bonds left out, from a machine-learned potential, ±0.02 eV)

| bond | radicals formed | bond dissociation enthalpy (eV) |
| --- | --- | --- |
| O-H | CCN1CCOC(C([O])=O)C1 + [H] | 4.810 |
| C-O | CCN1CCOC([C]=O)C1 + [OH] | 4.780 |
| C-H | [CH2]CN1CCOC(C(=O)O)C1 + [H] | 4.389 |
| C-H | CCN1C[CH]OC(C(=O)O)C1 + [H] | 4.265 |
| C-H | CCN1[CH]C(C(=O)O)OCC1 + [H] | 4.039 |
| C-H | CCN1[CH]COC(C(=O)O)C1 + [H] | 4.038 |
| C-H | C[CH]N1CCOC(C(=O)O)C1 + [H] | 4.033 |
| C-C | CCN1C[CH]OCC1 + O=[C]O | 3.875 |
| C-C | [CH3] + [CH2]N1CCOC(C(=O)O)C1 | 3.590 |
| C-N | [CH2]C + O=C(O)C1C[N]CCO1 | 3.544 |